Computed bonds broken and formed (isolated molecules, 298.15 K, bond dissociation enthalpies in kJ/mol, machine-learned potential, ±3 kJ/mol):

C#CCC(=O)Nc1cccc(S(C)(=O)=O)c1 + N → C#CCC(N)=O + CS(=O)(=O)c1cccc(N)c1: ΔH 3.9 kJ/mol
  broken: C-N in C#CCC(=O)Nc1cccc(S(C)(=O)=O)c1 368.2, N-H in N 448.6
  formed: C-N in C#CCC(N)=O 424.4, N-H in CS(=O)(=O)c1cccc(N)c1 388.5